# Computed conformers (isolated molecules, atoms numbered as in the SMILES, hydrogens last, ±0.4 kJ/mol)

## CSc1cccc([C@@H](Sc2nnns2)[Si](C)(C)C)c1

{"conformer": "1", "shape": "C1-S2-C3-C4 -131°; C6-C7-C8-S9 135°; C7-C8-S9-C10 -70°; C8-S9-C10-N11 -11°; C7-C8-Si15-C16 -72°", "relative_energy_kj_per_mol": 0.0}
{"conformer": "2", "shape": "C1-S2-C3-C4 -179°; C6-C7-C8-S9 -44°; C7-C8-S9-C10 -148°; C8-S9-C10-N11 8°; C7-C8-Si15-C16 63°", "relative_energy_kj_per_mol": 1.3}
{"conformer": "3", "shape": "C1-S2-C3-C4 0°; C6-C7-C8-S9 137°; C7-C8-S9-C10 -146°; C8-S9-C10-N11 6°; C7-C8-Si15-C16 -179°", "relative_energy_kj_per_mol": 1.6}
{"conformer": "4", "shape": "C1-S2-C3-C4 -121°; C6-C7-C8-S9 -47°; C7-C8-S9-C10 -73°; C8-S9-C10-N11 -10°; C7-C8-Si15-C16 -70°", "relative_energy_kj_per_mol": 2.2}

## N#CCC(=O)c1cccc(C=O)c1

{"conformer": "1", "shape": "C2-C3-C4-O5 -119°; C3-C4-C6-C7 3°; C9-C10-C11-O12 1°", "relative_energy_kj_per_mol": 0.0}
{"conformer": "2", "shape": "C2-C3-C4-O5 -121°; C3-C4-C6-C7 -177°; C9-C10-C11-O12 -2°", "relative_energy_kj_per_mol": 0.5}
{"conformer": "3", "shape": "C2-C3-C4-O5 0°; C3-C4-C6-C7 -180°; C9-C10-C11-O12 -180°", "relative_energy_kj_per_mol": 1.2}
{"conformer": "4", "shape": "C2-C3-C4-O5 0°; C3-C4-C6-C7 0°; C9-C10-C11-O12 0°", "relative_energy_kj_per_mol": 3.1}
{"conformer": "5", "shape": "C2-C3-C4-O5 0°; C3-C4-C6-C7 0°; C9-C10-C11-O12 -180°", "relative_energy_kj_per_mol": 7.2}